Conformers, calculated (isolated molecules, atoms numbered as in the SMILES, hydrogens last, ±0.4 kJ/mol)

**NCSCCl**

conformer: shape | relative energy (kJ/mol)
- 1: H6-N1-C2-S3 60°; N1-C2-S3-C4 83°; C2-S3-C4-Cl5 -71° | 0.0
- 2: H6-N1-C2-S3 72°; N1-C2-S3-C4 61°; C2-S3-C4-Cl5 71° | 1.1
- 3: H6-N1-C2-S3 -58°; N1-C2-S3-C4 176°; C2-S3-C4-Cl5 69° | 5.0
- 4: H6-N1-C2-S3 -175°; N1-C2-S3-C4 -94°; C2-S3-C4-Cl5 69° | 11.8
- 5: H6-N1-C2-S3 -176°; N1-C2-S3-C4 64°; C2-S3-C4-Cl5 -170° | 15.4

**O/N=C(/Br)CCCl**

- 1: H8-O1-N2-C3 178°; N2-C3-C5-C6 86°; C3-C5-C6-Cl7 180° | 0.0
- 2: H8-O1-N2-C3 179°; N2-C3-C5-C6 92°; C3-C5-C6-Cl7 178° | 0.1
- 3: H8-O1-N2-C3 -179°; N2-C3-C5-C6 121°; C3-C5-C6-Cl7 -61° | 0.8

**O/N=C(\Br)CCCl**

- 1: H8-O1-N2-C3 179°; N2-C3-C5-C6 121°; C3-C5-C6-Cl7 -62° | 0.0
- 2: H8-O1-N2-C3 179°; N2-C3-C5-C6 -110°; C3-C5-C6-Cl7 -178° | 0.5
- 3: H8-O1-N2-C3 -1°; N2-C3-C5-C6 -122°; C3-C5-C6-Cl7 61° | 6.8
- 4: H8-O1-N2-C3 0°; N2-C3-C5-C6 109°; C3-C5-C6-Cl7 178° | 7.2
- 5: H8-O1-N2-C3 -179°; N2-C3-C5-C6 74°; C3-C5-C6-Cl7 65° | 8.5